A relaxed molecule, computed positions (bohr). Atoms in no particular order

Positions:
C1 2.203 1.845 7.711
C2 0.679 -0.350 -1.665
F3 3.023 2.632 9.977
C4 -0.275 1.058 7.464
C5 -2.056 0.346 -7.853
C6 3.028 1.009 3.362
C7 0.527 0.216 3.022
H8 -2.069 2.071 -8.938
Cl9 1.409 -3.934 -5.191
C10 3.879 1.828 5.701
C11 -1.091 0.239 5.107
H12 -4.532 -1.564 -10.193
H13 -2.359 -2.087 -3.725
H14 4.335 0.962 1.794
H15 5.806 2.435 5.988
C16 -3.383 -1.684 -8.515
H17 -2.282 -1.555 0.626
H18 2.484 0.587 -1.886
H19 -3.025 -0.386 4.879
H20 -3.334 -3.451 -7.504
C21 -0.451 -0.630 0.575
C22 -0.478 -1.310 -4.028
O23 -0.524 0.633 -5.791
H24 -1.516 1.086 9.083

Bonds of each atom but hydrogen, with their lengths:
C1: F3 2.535, C4 2.612, C10 2.617
C2: H18 2.046, C21 2.524, C22 2.801
F3: C1 2.535
C4: C1 2.612, C11 2.625, H24 2.040
C5: H8 2.038, C16 2.514, O23 2.585
C6: C7 2.646, C10 2.620, H14 2.042
C7: C6 2.646, C11 2.639, C21 2.768
Cl9: C22 3.435
C10: C1 2.617, C6 2.620, H15 2.041
C11: C4 2.625, C7 2.639, H19 2.045
C16: C5 2.514, H12 2.037, H20 2.036
C21: C2 2.524, C7 2.768, H17 2.052
C22: C2 2.801, Cl9 3.435, H13 2.058, O23 2.624
O23: C5 2.585, C22 2.624

Double bonds: C2=C21, C5=C16
Aromatic bonds: C1:C4, C1:C10, C4:C11, C6:C7, C6:C10, C7:C11

SMILES: C=CO[C@@H](Cl)/C=C/c1ccc(F)cc1

Atoms in the order of the SMILES: C16, C5, O23, C22, Cl9, C2, C21, C7, C6, C10, C1, F3, C4, C11